Geometry, calculated (isolated molecules, Å, at the energy minimum)

CS(=O)(=O)[C@@H]1C(=O)OC[C@H]1CF, C6H9FO4S:

21
CS(=O)(=O)[C@@H]1C(=O)OC[C@H]1CF C6H9FO4S
C -1.6177 -1.5884 -1.8833
S -1.0716 -0.0113 -1.3302
O -0.2507 0.5820 -2.3467
O -2.1895 0.7156 -0.8070
C 0.0248 -0.3573 0.0407
C -0.6847 -1.0037 1.2233
O -1.4220 -1.9446 1.2020
O -0.3452 -0.3601 2.3539
C 0.6428 0.6505 2.1001
C 0.5778 0.9515 0.6007
C 1.9041 1.3634 0.0079
F 2.8245 0.3365 0.1873
H -0.7621 -2.1457 -2.2545
H -2.1036 -2.0974 -1.0565
H -2.3169 -1.3812 -2.6905
H 0.8150 -1.0195 -0.3163
H 0.3965 1.5087 2.7174
H 1.6171 0.2556 2.3835
H -0.1460 1.7497 0.4215
H 1.8086 1.5470 -1.0594
H 2.2986 2.2486 0.5061

Rotational constants (GHz): 1.095, 0.780, 0.563

CS(=O)(=O)[C@@H]1C(=O)OC[C@@H]1CN, C6H11NO4S:

23
CS(=O)(=O)[C@@H]1C(=O)OC[C@@H]1CN C6H11NO4S
C 0.7452 -1.7378 2.2817
S 0.0460 -0.3477 1.4570
O -1.3628 -0.3364 1.7364
O 0.8373 0.8137 1.7469
C 0.2465 -0.7120 -0.2897
C 1.7318 -0.8935 -0.5998
O 2.4058 -1.8480 -0.3387
O 2.2020 0.1937 -1.2274
C 1.1756 1.1976 -1.3499
C -0.1480 0.4523 -1.2105
C -1.3168 1.3476 -0.8279
N -2.5646 0.5930 -0.8527
H 1.7953 -1.8275 2.0253
H 0.6115 -1.5243 3.3401
H 0.1924 -2.6295 2.0009
H -0.3003 -1.6332 -0.4772
H 1.3175 1.9284 -0.5558
H 1.2976 1.6661 -2.3217
H -0.3957 -0.0090 -2.1684
H -1.1150 1.8382 0.1290
H -1.3750 2.1317 -1.5849
H -2.6774 0.1139 0.0321
H -3.3489 1.2227 -0.9448

Rotational constants (GHz): 1.033, 0.921, 0.605

CS(=O)(=O)[C@@H]1C(=O)OC[C@@H]1c1ccco1, C9H10O5S:

25
CS(=O)(=O)[C@@H]1C(=O)OC[C@@H]1c1ccco1 C9H10O5S
C 0.4468 -0.7831 3.1296
S 0.6282 -0.5540 1.3915
O 0.5647 -1.8364 0.7495
O 1.7442 0.3142 1.1724
C -0.8603 0.3393 0.9147
C -2.0969 -0.4833 1.2638
O -2.5694 -0.6392 2.3521
O -2.6142 -1.0253 0.1494
C -1.7931 -0.7349 -0.9948
C -0.9879 0.5053 -0.6118
C 0.2498 0.6793 -1.4108
C 1.0250 -0.1590 -2.1431
C 2.1101 0.6337 -2.6367
C 1.9051 1.8855 -2.1652
O 0.7684 1.9380 -1.4214
H 1.3542 -1.3018 3.4319
H -0.4355 -1.3801 3.3337
H 0.3884 0.1886 3.6115
H -0.8530 1.2773 1.4646
H -2.4536 -0.5639 -1.8385
H -1.1513 -1.5928 -1.1792
H -1.6137 1.3874 -0.7631
H 0.8718 -1.2138 -2.2836
H 2.9301 0.3094 -3.2511
H 2.4422 2.8097 -2.2653

Rotational constants (GHz): 0.963, 0.482, 0.387

CS(=O)(=O)[C@@H]1COC(=O)[C@@H]1C#N, C6H7NO4S:

19
CS(=O)(=O)[C@@H]1COC(=O)[C@@H]1C#N C6H7NO4S
C -0.1417 -2.2568 0.9612
S -0.8580 -1.1257 -0.1842
O -2.2816 -1.2095 -0.0431
O -0.2394 -1.2878 -1.4650
C -0.4072 0.5159 0.4119
C -1.2290 1.5434 -0.3806
O -0.4341 1.9058 -1.5142
C 0.8582 1.5598 -1.3470
O 1.7153 1.7536 -2.1451
C 1.0127 0.9616 0.0597
C 2.0866 -0.0138 0.1644
N 2.9306 -0.7884 0.3140
H -0.4681 -3.2361 0.6160
H -0.5429 -2.0589 1.9513
H 0.9410 -2.1865 0.9322
H -0.6317 0.5474 1.4757
H -2.1711 1.1398 -0.7379
H -1.4115 2.4324 0.2219
H 1.2718 1.8036 0.7088

Rotational constants (GHz): 1.233, 0.856, 0.619

CS(=O)(=O)[C@@H]1COC(=O)[C@@H]1C=O, C6H8O5S:

20
CS(=O)(=O)[C@@H]1COC(=O)[C@@H]1C=O C6H8O5S
C 1.5039 1.9315 0.6583
S 0.7977 0.3914 1.1403
O 0.4252 0.4970 2.5206
O 1.6544 -0.6745 0.7000
C -0.7312 0.2572 0.1774
C -1.7207 -0.6351 0.9345
O -1.4488 -1.9767 0.5085
C -0.7874 -1.9771 -0.6692
O -0.4820 -2.9687 -1.2576
C -0.5385 -0.5441 -1.1076
C 0.7514 -0.3750 -1.8865
O 1.1529 0.7140 -2.2163
H 0.8416 2.7333 0.9722
H 2.4467 1.9883 1.1984
H 1.6689 1.9343 -0.4149
H -1.1147 1.2645 0.0334
H -1.5927 -0.5881 2.0106
H -2.7450 -0.3793 0.6647
H -1.3462 -0.2885 -1.8022
H 1.2644 -1.3044 -2.1647

Rotational constants (GHz): 1.221, 0.853, 0.623

CS(=O)(=O)[C@@H]1COC(=O)[C@@H]1CCl, C6H9ClO4S:

21
CS(=O)(=O)[C@@H]1COC(=O)[C@@H]1CCl C6H9ClO4S
C 0.7905 -1.4361 1.8979
S 1.0147 -1.1890 0.1664
O 1.1506 -2.4854 -0.4308
O 2.0271 -0.1925 -0.0336
C -0.5494 -0.5130 -0.4231
C -0.5887 -0.6742 -1.9487
O -0.0170 0.5245 -2.4872
C -0.0384 1.5149 -1.5693
O 0.3709 2.6159 -1.7753
C -0.7053 1.0021 -0.2976
C -0.2309 1.7541 0.9229
Cl -1.2856 1.4014 2.3243
H 1.7313 -1.8644 2.2379
H -0.0215 -2.1404 2.0540
H 0.5946 -0.4922 2.3956
H -1.3373 -1.0838 0.0645
H -0.0078 -1.5189 -2.3039
H -1.6197 -0.7603 -2.2910
H -1.7720 1.2150 -0.4274
H 0.7887 1.5021 1.1933
H -0.2947 2.8200 0.7311

Rotational constants (GHz): 0.834, 0.746, 0.481